Conformers, calculated (isolated molecules, atoms numbered as in the SMILES, hydrogens last, from a machine-learned potential, ±0.4 kJ/mol):

O=CC[C@H](CCO)N=O

conformer	shape	ΔE (kJ/mol)
1	O1-C2-C3-C4 -3°; C2-C3-C4-C5 -90°; C3-C4-C5-C6 64°; C4-C5-C6-O7 61°; C5-C6-O7-H18 -81°; hydrogen bond O7-H···O1 2.00 Å	0.0
2	O1-C2-C3-C4 -23°; C2-C3-C4-C5 -84°; C3-C4-C5-C6 61°; C4-C5-C6-O7 -74°; C5-C6-O7-H18 175°	5.5
3	O1-C2-C3-C4 16°; C2-C3-C4-C5 -164°; C3-C4-C5-C6 -61°; C4-C5-C6-O7 72°; C5-C6-O7-H18 177°	8.7
4	O1-C2-C3-C4 -20°; C2-C3-C4-C5 -83°; C3-C4-C5-C6 59°; C4-C5-C6-O7 -74°; C5-C6-O7-H18 175°	9.2
5	O1-C2-C3-C4 -13°; C2-C3-C4-C5 -65°; C3-C4-C5-C6 -54°; C4-C5-C6-O7 75°; C5-C6-O7-H18 175°	9.7

O=CC[C@H](Cl)N=O

conformer	shape	ΔE (kJ/mol)
1	O1-C2-C3-C4 17°; C2-C3-C4-Cl5 -170°; C3-C4-N6-O7 -4°	0.0
2	O1-C2-C3-C4 2°; C2-C3-C4-Cl5 -176°; C3-C4-N6-O7 -140°	2.4
3	O1-C2-C3-C4 -12°; C2-C3-C4-Cl5 -74°; C3-C4-N6-O7 -114°	4.6
4	O1-C2-C3-C4 -104°; C2-C3-C4-Cl5 -62°; C3-C4-N6-O7 -114°	7.6
5	O1-C2-C3-C4 140°; C2-C3-C4-Cl5 -63°; C3-C4-N6-O7 -106°	8.0

O=CC[C@H](N=O)c1cccs1

conformer	shape	ΔE (kJ/mol)
1	O1-C2-C3-C4 -15°; C2-C3-C4-N5 -68°; C3-C4-N5-O6 -3°; C3-C4-C7-C8 -133°	0.0
2	O1-C2-C3-C4 -3°; C2-C3-C4-N5 -69°; C3-C4-N5-O6 148°; C3-C4-C7-C8 32°	3.3
3	O1-C2-C3-C4 13°; C2-C3-C4-N5 -162°; C3-C4-N5-O6 -4°; C3-C4-C7-C8 -115°	4.0
4	O1-C2-C3-C4 8°; C2-C3-C4-N5 -170°; C3-C4-N5-O6 128°; C3-C4-C7-C8 50°	6.4
5	O1-C2-C3-C4 -131°; C2-C3-C4-N5 -180°; C3-C4-N5-O6 126°; C3-C4-C7-C8 20°	7.3

O=CCCN=O

conformer	shape	ΔE (kJ/mol)
1	O1-C2-C3-C4 -19°; C2-C3-C4-N5 -72°; C3-C4-N5-O6 4°	0.0
2	O1-C2-C3-C4 1°; C2-C3-C4-N5 180°; C3-C4-N5-O6 -1°	3.1
3	O1-C2-C3-C4 3°; C2-C3-C4-N5 -169°; C3-C4-N5-O6 -119°	4.7
4	O1-C2-C3-C4 -15°; C2-C3-C4-N5 -79°; C3-C4-N5-O6 -143°	7.8
5	O1-C2-C3-C4 -112°; C2-C3-C4-N5 -172°; C3-C4-N5-O6 2°	8.8

O=N[C@H](Br)CC1CCC1

conformer	shape	ΔE (kJ/mol)
1	O1-N2-C3-Br4 2°; N2-C3-C5-C6 67°; C3-C5-C6-C7 -174°	0.0
2	O1-N2-C3-Br4 -118°; N2-C3-C5-C6 -179°; C3-C5-C6-C7 169°	0.5
3	O1-N2-C3-Br4 -114°; N2-C3-C5-C6 -68°; C3-C5-C6-C7 -171°	0.5
4	O1-N2-C3-Br4 -114°; N2-C3-C5-C6 -70°; C3-C5-C6-C7 -75°	4.4
5	O1-N2-C3-Br4 110°; N2-C3-C5-C6 -72°; C3-C5-C6-C7 -171°	5.4

O=N[C@H](CBr)C(F)(F)F

conformer	shape	ΔE (kJ/mol)
1	O1-N2-C3-C4 -120°; N2-C3-C4-Br5 70°; N2-C3-C6-F7 64°	0.0
2	O1-N2-C3-C4 6°; N2-C3-C4-Br5 75°; N2-C3-C6-F7 -55°	1.8
3	O1-N2-C3-C4 -91°; N2-C3-C4-Br5 173°; N2-C3-C6-F7 70°	7.2
4	O1-N2-C3-C4 134°; N2-C3-C4-Br5 -61°; N2-C3-C6-F7 57°	11.6